Geometry of O[C@@H]1C[C@@H]1/C=C/Cl, C5H7ClO (computed, gas phase, Å, at the energy minimum)

Rotational constants (GHz): 5.893, 0.881, 0.815

14
O[C@@H]1C[C@@H]1/C=C/Cl
O 0.6550 -1.4283 -1.4781
Cl 0.7918 -0.3647 3.6737
H 0.3055 -2.1933 -1.0157
H 1.3112 1.0512 -1.2560
C 0.2370 0.9695 -1.3289
H -1.4685 0.7211 0.0784
H 1.3298 -0.3877 0.8812
C -0.2980 -0.4106 -1.4170
C -0.1429 0.0772 2.2896
H -1.1309 0.4372 2.5333
H -1.1882 -0.5770 -2.0106
C 0.3270 -0.0166 1.0485
C -0.4690 0.3630 -0.1278
H -0.2598 1.7590 -1.8704